## Acidities, calculated (isolated molecules, 298.15 K, ±0.5 kcal/mol)

### CC(=O)ON1CCC(CN)CC1=O

ion formed: atom, deprotonation enthalpy (kcal/mol)
[CH2-]C(=O)ON1CCC(CN)CC1=O: C, 360.9
CC(=O)ON1CCC(CN)[CH-]C1=O: C, 362.2
CC(=O)ON1CCC(C[NH-])CC1=O: N, 383.7

### CCS(=O)(=O)NCC(C)(C)C

CCS(=O)(=O)[N-]CC(C)(C)C: N, 344.9
C[CH-]S(=O)(=O)NCC(C)(C)C: C, 369.4

### C[Si](C)(C)COS(=O)(=O)O

C[Si](C)(C)COS(=O)(=O)[O-]: O, 311.9